Calculated proton affinities (isolated molecules, 298.15 K, from a machine-learned potential, ±0.02 eV)

O=C(CCO)c1cccc(O)c1

ion formed: atom | proton affinity (eV)
- OCCC(=[OH+])c1cccc(O)c1: O | 9.254
- O=C(CCO)c1cccc([OH2+])c1: O | 7.626

CC(C)(C)c1cc(N)nc(CO)c1

- CC(C)(C)c1cc(N)[nH+]c(CO)c1: N | 10.218
- CC(C)(C)c1cc([NH3+])nc(CO)c1: N | 9.204

CC(C)(C)N1CCC([N+](=O)[O-])CC1=O

- CC(C)(C)N1CCC([N+](=O)[O-])CC1=[OH+]: O | 9.445

CN(C)C1CCCC(Cc2ccccc2)C1

- C[NH+](C)C1CCCC(Cc2ccccc2)C1: N | 10.242

NCN=C=S

- [NH3+]CN=C=S: N | 8.945
- NC[NH+]=C=S: N | 8.530

C=C(C)CC(=S)SC

- C=C(C)CC(=[SH+])SC: S | 9.167
- C=C(C)CC(=S)[SH+]C: S | 8.253

NC(=O)C1CCSCN1

- NC(=O)C1CCSC[NH2+]1: N | 9.600
- NC(=[OH+])C1CCSCN1: O | 9.239
- NC(=O)C1CC[SH+]CN1: S | 8.717

COCC(=O)NCF

- COCC(=[OH+])NCF: O | 8.936

OCC(COC(F)(F)F)C(F)(F)F

- [OH2+]CC(COC(F)(F)F)C(F)(F)F: O | 8.068

C=CSC(Br)C=C

- C=C[SH+]C(Br)C=C: S | 8.422

CSCC(O)CC(C)=O

- CSCC(O)CC(C)=[OH+]: O | 9.131
- C[SH+]CC(O)CC(C)=O: S | 9.023

C#CCNC(=O)NCOC(C)=O

- C#CCNC(=[OH+])NCOC(C)=O: O | 9.590